## Electron affinities of radicals (calculated, gas phase, 298.15 K, ±2 kJ/mol)

| radical | anion | electron affinity (kJ/mol) |
| --- | --- | --- |
| NC[C](NC(=O)c1ccccc1)C(N)=O | NC[C-](NC(=O)c1ccccc1)C(N)=O | 147.5 |
| NCC([N]C(=O)c1ccccc1)C(N)=O | NCC([N-]C(=O)c1ccccc1)C(N)=O | 343.1 |
| [NH]C(=O)C(CN)NC(=O)c1ccccc1 | [NH-]C(=O)C(CN)NC(=O)c1ccccc1 | 343.9 |
| CC(C)(C)CC#C[CH]C(N)=O | CC(C)(C)CC#C[CH-]C(N)=O | 177.3 |
| CC(C)(C)CC#CCC([NH])=O | CC(C)(C)CC#CCC([NH-])=O | 298.1 |
| C=C[C](NC=Cc1ccc(C#N)cc1)C(=O)OC | C=C[C-](NC=Cc1ccc(C#N)cc1)C(=O)OC | 204.6 |
| C=CC([N]C=Cc1ccc(C#N)cc1)C(=O)OC | C=CC([N-]C=Cc1ccc(C#N)cc1)C(=O)OC | 240.5 |
| [CH2]C(=O)OC1CC([N+](=O)[O-])CCC1O | [CH2-]C(=O)OC1CC([N+](=O)[O-])CCC1O | 234.4 |
| CC(=O)OC1CC([N+](=O)[O-])CCC1[O] | CC(=O)OC1CC([N+](=O)[O-])CCC1[O-] | 265.4 |
| [CH2]C(=O)C(O)C=CC(=O)N(C)C | [CH2-]C(=O)C(O)C=CC(=O)N(C)C | 240.0 |
| CC(=O)[C](O)C=CC(=O)N(C)C | CC(=O)[C-](O)C=CC(=O)N(C)C | 193.3 |
| CC(=O)C([O])C=CC(=O)N(C)C | CC(=O)C([O-])C=CC(=O)N(C)C | 275.4 |
| COC(=O)c1cc([CH]C(=O)O)[nH]n1 | COC(=O)c1cc([CH-]C(=O)O)[nH]n1 | 242.9 |
| COC(=O)c1cc(CC([O])=O)[nH]n1 | COC(=O)c1cc(CC(=O)[O-])[nH]n1 | 418.7 |
| COC(=O)C1=N[N]C(CC(=O)O)=C1 | COC(=O)c1cc(CC(=O)O)[n-]n1 | 405.5 |